Tautomers (calculated, isolated molecules, 298.15 K, ±0.4 to 0.9 kcal/mol)

tautomer A: tautomer B, ΔH (A to B) (kcal/mol), ΔG (A to B) (kcal/mol), B at equilibrium (%)
NC(=O)Nc1ccns1: N=C(O)Nc1ccns1, 15.7, 15.7, <1
NC(=O)Nc1ccns1: N=C(O)N=C1CC=NS1, 25.9, 26.2, <1
NC(=O)Nc1ccns1: N=C(O)N=c1cc[nH]s1, 18.3, 19.2, <1
NC(=O)Nc1ccns1: NC(O)=Nc1ccns1, 11.8, 11.6, <1
NC(=O)Nc1nc(Cl)nnc1O: N=C(O)N=c1[nH]c(Cl)nnc1O, 20.3, 21.1, <1
NC(=O)Nc1nc(Cl)nnc1O: N=C(O)N=c1nc(Cl)[nH][nH]c1=O, 37.8, 37.2, <1
NC(=O)Nc1nc(Cl)nnc1O: N=C(O)Nc1nc(Cl)nnc1O, 16.5, 16.7, <1
NC(=O)Nc1nc(Cl)nnc1O: N=C(O)Nc1nc(Cl)n[nH]c1=O, 7.4, 7.8, <1
NC(=O)Nc1nnno1: NC(=O)N=c1nn[nH]o1, 34.8, 34.6, <1
NC(=O)Nc1nnno1: N=C(O)N=c1[nH]nno1, 20.4, 21.3, <1
NC(=O)Nc1nnno1: NC(=O)N=c1[nH]nno1, 6.1, 6.2, <1
NC(=O)Nc1nnno1: N=C(O)N=c1nn[nH]o1, 50.2, 50.3, <1
NC(=O)OB(O)N(N)c1cnns1: N=C(O)OB(O)N(N)c1cnns1, 18.9, 20.0, <1
NC(=O)OB(O)c1nnsc1N=Cc1cccc(Cl)c1: N=C(O)OB(O)c1nnsc1N=Cc1cccc(Cl)c1, 19.2, 19.7, <1
NC(=O)OC(=O)Sc1nnon1: N=C(O)OC(=O)Sc1nnon1, 16.9, 17.2, <1